Calculated conformers (gas phase, atoms numbered as in the SMILES, hydrogens last, ±0.004 eV)

**C=Cc1ccc(CO)s1**

conformer	shape	energy above the lowest (eV)
1	C1-C2-C3-C4 179°; C5-C6-C7-O8 121°; C6-C7-O8-H17 -50°	0.000
2	C1-C2-C3-C4 -4°; C5-C6-C7-O8 119°; C6-C7-O8-H17 -51°	0.055
3	C1-C2-C3-C4 -179°; C5-C6-C7-O8 -1°; C6-C7-O8-H17 178°	0.084
4	C1-C2-C3-C4 -1°; C5-C6-C7-O8 1°; C6-C7-O8-H17 -179°	0.143

**C=Cc1ccc(Oc2ccccc2)s1**

conformer	shape	energy above the lowest (eV)
1	C1-C2-C3-C4 -178°; C5-C6-O7-C8 107°; C6-O7-C8-C9 -12°	0.000
2	C1-C2-C3-C4 -180°; C5-C6-O7-C8 7°; C6-O7-C8-C9 -105°	0.038
3	C1-C2-C3-C4 -9°; C5-C6-O7-C8 -102°; C6-O7-C8-C9 8°	0.067
4	C1-C2-C3-C4 0°; C5-C6-O7-C8 8°; C6-O7-C8-C9 77°	0.114

**CC#Cc1ccc(C=O)s1**

conformer	shape	energy above the lowest (eV)
1	C6-C7-C8-O9 -180°	0.000
2	C6-C7-C8-O9 0°	0.051